Bonds broken and formed (computed, isolated molecules, 298.15 K, bond dissociation enthalpies in kcal/mol, ±0.7 kcal/mol)

NC(=O)c1cccc2ccc3ccccc3c12 + Cl → NC(=O)c1cccc2c(Cl)cc3ccccc3c12 + [H][H]; broken C-H in NC(=O)c1cccc2ccc3ccccc3c12 113.1, Cl-H in Cl 103.0; formed C-Cl in NC(=O)c1cccc2c(Cl)cc3ccccc3c12 96.6, H-H in [H][H] 104.1; ΔH 216.1 - 200.7 = 15.4 kcal/mol